Calculated positions (Å), a relaxed molecule. Atoms in the order of the SMILES, hydrogens last

atom x y z
O1 -0.681 -1.103 -3.647
S2 -0.181 -1.180 -2.335
O3 0.852 -2.077 -1.957
O4 -1.422 -1.417 -1.409
O5 0.264 0.285 -1.952
C6 1.150 0.459 -0.819
C7 0.424 0.560 0.465
C8 0.189 1.591 1.312
C9 -0.552 1.054 2.415
C10 -0.718 -0.261 2.152
O11 -0.126 -0.592 0.968
H12 -1.115 -1.482 -0.490
H13 1.658 1.399 -1.013
H14 1.867 -0.358 -0.814
H15 0.507 2.608 1.168
H16 -0.910 1.580 3.281
H17 -1.203 -1.065 2.674

SMILES: O=S(=O)(O)OCc1ccco1